## Conformers, calculated (isolated molecules, atoms numbered as in the SMILES, hydrogens last, machine-learned potential, ±0.4 kJ/mol)

### CNc1cncc2cc([Si](C)(C)C)ncc12

{"conformer": "1", "shape": "C1-N2-C3-C4 -11°; C8-C9-Si10-C11 -116°", "delta_e_kj_per_mol": 0.0}
{"conformer": "2", "shape": "C1-N2-C3-C4 11°; C8-C9-Si10-C11 -180°", "delta_e_kj_per_mol": 5.5}
{"conformer": "3", "shape": "C1-N2-C3-C4 109°; C8-C9-Si10-C11 -123°", "delta_e_kj_per_mol": 10.7}

### CNc1cncc2ccc(C(=O)OC)cc12

{"conformer": "1", "shape": "C1-N2-C3-C4 -12°; C9-C10-C11-O12 179°; C10-C11-O13-C14 180°", "delta_e_kj_per_mol": 0.0}
{"conformer": "2", "shape": "C1-N2-C3-C4 -11°; C9-C10-C11-O12 1°; C10-C11-O13-C14 180°", "delta_e_kj_per_mol": 0.6}
{"conformer": "3", "shape": "C1-N2-C3-C4 -108°; C9-C10-C11-O12 -1°; C10-C11-O13-C14 179°", "delta_e_kj_per_mol": 10.9}

### CNc1cnccc1C[C@H]1CSCN1

{"conformer": "1", "shape": "C1-N2-C3-C4 -9°; C7-C8-C9-C10 95°; C8-C9-C10-C11 -71°; hydrogen bond N2-H···N14 2.22 Å", "delta_e_kj_per_mol": 0.0}
{"conformer": "2", "shape": "C1-N2-C3-C4 8°; C7-C8-C9-C10 -105°; C8-C9-C10-C11 150°; hydrogen bond N2-H···N14 2.03 Å", "delta_e_kj_per_mol": 3.0}
{"conformer": "3", "shape": "C1-N2-C3-C4 -16°; C7-C8-C9-C10 -104°; C8-C9-C10-C11 62°", "delta_e_kj_per_mol": 7.6}
{"conformer": "4", "shape": "C1-N2-C3-C4 -16°; C7-C8-C9-C10 -87°; C8-C9-C10-C11 -63°", "delta_e_kj_per_mol": 10.3}
{"conformer": "5", "shape": "C1-N2-C3-C4 -13°; C7-C8-C9-C10 -1°; C8-C9-C10-C11 171°", "delta_e_kj_per_mol": 13.8}